Reaction enthalpies from bond strengths (calculated, gas phase, 298.15 K, bond dissociation enthalpies in kcal/mol, ±0.6 kcal/mol):

NC(=O)C1COC(=O)C1CCO + ammonia (N) -> NC(=O)C1COC(=O)C1N + ethanol (CCO)
Broken: C-C in NC(=O)C1COC(=O)C1CCO 90.5, N-H in ammonia (N) 107.2
Formed: C-N in NC(=O)C1COC(=O)C1N 86.1, C-H in ethanol (CCO) 101.9
ΔH = 197.7 - 188.0 = 9.7 kcal/mol

CC(=O)NC(O)C(=O)OCc1ccccc1 + bromine (BrBr) -> CC(=O)NC(O)C(=O)OCBr + bromobenzene (Brc1ccccc1)
Broken: C-C in CC(=O)NC(O)C(=O)OCc1ccccc1 102.2, Br-Br in bromine (BrBr) 46.0
Formed: C-Br in CC(=O)NC(O)C(=O)OCBr 67.9, C-Br in bromobenzene (Brc1ccccc1) 82.1
ΔH = 148.2 - 150.0 = -1.8 kcal/mol

CCc1cnccc1C(N)=O + methane (C) -> CCCc1cnccc1C(N)=O + hydrogen ([H][H])
Broken: C-H in CCc1cnccc1C(N)=O 101.9, C-H in methane (C) 104.7
Formed: C-C in CCCc1cnccc1C(N)=O 90.3, H-H in hydrogen ([H][H]) 104.1
ΔH = 206.6 - 194.4 = 12.2 kcal/mol